Enthalpies of homolysis (computed, gas phase, 298.15 K, machine-learned potential, ±2 kJ/mol)

2-oxiranylpyridine (c1ccc(C2CO2)nc1):

bond: radicals formed | enthalpy of homolysis (kJ/mol)
C-H: [c]1cccnc1C1CO1 + hydrogen atom ([H]) | 477.4
C-H: [c]1ccc(C2CO2)nc1 + hydrogen atom ([H]) | 475.6
C-H: [c]1ccnc(C2CO2)c1 + hydrogen atom ([H]) | 468.7
C-H: [c]1cccc(C2CO2)n1 + hydrogen atom ([H]) | 450.2
C-C: [c]1ccccn1 + [CH]1CO1 | 444.2
C-H: [CH]1OC1c1ccccn1 + hydrogen atom ([H]) | 434.6
C-H: c1ccc([C]2CO2)nc1 + hydrogen atom ([H]) | 410.4

CCC(C)(C)OC(C)=O:

C-H: [CH2]C(C)(CC)OC(C)=O + hydrogen atom ([H]) | 429.3
C-H: [CH2]CC(C)(C)OC(C)=O + hydrogen atom ([H]) | 422.8
C-O: CCC(C)(C)[O] + acetyl radical (C[C]=O) | 413.7
C-H: C[CH]C(C)(C)OC(C)=O + hydrogen atom ([H]) | 412.5
C-H: [CH2]C(=O)OC(C)(C)CC + hydrogen atom ([H]) | 412.1
C-C: CCC(C)(C)O[C]=O + methyl radical ([CH3]) | 382.3
C-C: methyl radical ([CH3]) + [CH2]C(C)(C)OC(C)=O | 376.1
C-O: CC[C](C)C + CC([O])=O | 371.1
C-C: CC[C](C)OC(C)=O + methyl radical ([CH3]) | 371.1
C-C: ethyl radical ([CH2]C) + C[C](C)OC(C)=O | 366.0

Fc1nc(Cl)co1:

C-F: fluorine atom ([F]) + Clc1co[c]n1 | 549.5
C-H: Fc1nc(Cl)[c]o1 + hydrogen atom ([H]) | 519.0
C-Cl: Fc1n[c]co1 + chlorine atom ([Cl]) | 419.1